## Bonds broken and formed (computed, gas phase, 298.15 K, bond dissociation enthalpies in kJ/mol, machine-learned potential, ±2 kJ/mol)

CCC1CC(S)C(=O)O1 + N → NC1CC(S)C(=O)O1 + CC
Broken: C-C in CCC1CC(S)C(=O)O1 377.3, N-H in N 448.6
Formed: C-N in NC1CC(S)C(=O)O1 386.1, C-H in CC 422.8
ΔH = 825.9 - 808.9 = 17.0 kJ/mol